**Bond lengths and angles (calculated, gas phase, atoms numbered as in the SMILES, hydrogens last)**

**O=C(O)c1nc([N+](=O)[O-])c[nH]1**

bond: length (Å)
- O1=C2: 1.201
- C2-O3: 1.331
- C2-C4: 1.477
- C4:N5: 1.314
- N5:C6: 1.354
- C6-N7: 1.442
- N7=O8: 1.216
- N7-O9: 1.226
- C6:C10: 1.372
- C10:N11: 1.360
- N11:C4: 1.356

angle: value (degrees)
- O1-C2-O3: 123.9
- O1-C2-C4: 121.9
- O3-C2-C4: 114.2
- C2-C4-N5: 125.4
- C2-C4-N11: 122.3
- N5-C4-N11: 112.3
- C4-N5-C6: 103.8
- N5-C6-N7: 122.5
- N5-C6-C10: 112.4
- N7-C6-C10: 125.1
- C6-N7-O8: 118.1
- C6-N7-O9: 115.8
- O8-N7-O9: 126.1
- C6-C10-N11: 104.0

**O=Cc1c[nH]c(CO)n1**

bond: length (Å)
- O1=C2: 1.213
- C2-C3: 1.460
- C3:C4: 1.373
- C4:N5: 1.365
- N5:C6: 1.361
- C6-C7: 1.491
- C7-O8: 1.420
- C6:N9: 1.307
- N9:C3: 1.381

angle: value (degrees)
- O1-C2-C3: 123.9
- C2-C3-C4: 128.1
- C2-C3-N9: 121.4
- C4-C3-N9: 110.5
- C3-C4-N5: 105.1
- C4-N5-C6: 107.6
- N5-C6-C7: 121.7
- N5-C6-N9: 111.9
- C7-C6-N9: 126.4
- C6-C7-O8: 106.9
- C6-N9-C3: 105.0

**O=Cc1c[nH]c(F)n1**

bond: length (Å)
- O1=C2: 1.212
- C2-C3: 1.462
- C3:C4: 1.368
- C4:N5: 1.374
- N5:C6: 1.356
- C6-F7: 1.313
- C6:N8: 1.286
- N8:C3: 1.391

angle: value (degrees)
- O1-C2-C3: 123.3
- C2-C3-C4: 127.7
- C2-C3-N8: 121.3
- C4-C3-N8: 110.9
- C3-C4-N5: 105.1
- C4-N5-C6: 105.9
- N5-C6-F7: 119.3
- N5-C6-N8: 114.6
- F7-C6-N8: 126.2
- C6-N8-C3: 103.5

**O=Cc1nc(-c2ccccc2)c[nH]1**

bond: length (Å)
- O1=C2: 1.214
- C2-C3: 1.458
- C3:N4: 1.318
- N4:C5: 1.370
- C5-C6: 1.465
- C6:C7: 1.396
- C7:C8: 1.389
- C8:C9: 1.391
- C9:C10: 1.391
- C10:C11: 1.388
- C5:C12: 1.384
- C12:N13: 1.361
- N13:C3: 1.357
- C11:C6: 1.397

angle: value (degrees)
- O1-C2-C3: 122.3
- C2-C3-N4: 126.1
- C2-C3-N13: 122.1
- N4-C3-N13: 111.7
- C3-N4-C5: 105.7
- N4-C5-C6: 121.8
- N4-C5-C12: 109.5
- C6-C5-C12: 128.7
- C5-C6-C7: 119.8
- C5-C6-C11: 121.2
- C7-C6-C11: 119.0
- C6-C7-C8: 120.4
- C7-C8-C9: 120.4
- C8-C9-C10: 119.6